## Acidities, computed (gas phase, 298.15 K, ±2 kJ/mol)

### COC1CC(N(C)C)OC1=O

| ion formed | atom | deprotonation enthalpy (kJ/mol) |
| --- | --- | --- |
| CO[C-]1CC(N(C)C)OC1=O | C | 1539 |

### COC1CC(N)C(=O)O1

| ion formed | atom | deprotonation enthalpy (kJ/mol) |
| --- | --- | --- |
| COC1C[C-](N)C(=O)O1 | C | 1534 |
| COC1CC([NH-])C(=O)O1 | N | 1585 |